Interaction energies (calculated, gas phase, molecules kept rigid in the shapes that they have in contact, zero with the same shapes far apart, machine-learned potential, ±0.4 kJ/mol):

**CC#CC(=O)O and Br (hydrogen bromide), O···Br**

| distance (Å) | interaction energy (kJ/mol) |
| --- | --- |
| 2.99 | -13 |
| 3.19 | -23 |
| 3.39 | -26 |
| 3.59 | -24 |
| 3.79 | -22 |
| 4.09 | -18 |
| 4.39 | -14 |
| 4.89 | -9 |
| 5.39 | -6 |
| 6.39 | -3 |
| 7.39 | -1 |
| 9.39 | 0 |

**CCO (ethanol) and CN (methylamine), H···N**

| distance (Å) | interaction energy (kJ/mol) |
| --- | --- |
| 1.52 | -11 |
| 1.72 | -29 |
| 1.92 | -33 |
| 2.12 | -31 |
| 2.32 | -27 |
| 2.62 | -20 |
| 2.92 | -15 |
| 3.42 | -9 |
| 3.92 | -6 |
| 4.92 | -2 |
| 5.92 | -1 |
| 7.92 | 0 |